**Enthalpies of isomers, computed (isolated molecules, 298.15 K, ±0.2 kcal/mol)**

**C11H14N2O**

isomer	ΔH relative to the lowest isomer listed (kcal/mol)
C=CO[C@@H](/C=C/c1ccncc1)CN	0.0
C=CO[C@@H](/C=C\c1ccncc1)CN	1.3

**C10H19NO**

isomer	ΔH relative to the lowest isomer listed (kcal/mol)
CCO[C@@H]1CC[C@@H]2CCC[C@H]2N1	0.0
CCO[C@@H]1CC[C@@H]2CCC[C@@H]2N1	0.8
CCO[C@@H]1CC[C@H]2CCC[C@@H]2N1	1.4
CCO[C@@H]1CC[C@H]2CCC[C@H]2N1	1.4